Dissociation curves, computed (isolated molecules, molecules kept rigid in the shapes that they have in contact, zero with the same shapes far apart, ±0.1 kcal/mol)

CC(=N)S and C1CCOC1, S···O:

distance (Å)  interaction energy (kcal/mol)
2.90          -2.7
3.10          -6.2
3.30          -7.0
3.50          -6.6
3.70          -5.7
4.00          -4.3
4.30          -3.1
4.80          -1.7
5.30          -1.0
6.30          -0.3
7.30          -0.1
9.30          0.0

ClC(Cl)Cl and CS(C)=O, H···O:

distance (Å)  interaction energy (kcal/mol)
1.60          -3.4
1.80          -7.3
2.00          -8.1
2.20          -7.7
2.40          -6.7
2.70          -5.2
3.00          -3.9
3.50          -2.4
4.00          -1.5
5.00          -0.7
6.00          -0.4
8.00          -0.1

[O-][N+]#C[SiH3] and C, Si···C:

distance (Å)  interaction energy (kcal/mol)
3.74          -0.7
3.94          -1.3
4.14          -1.5
4.34          -1.4
4.54          -1.2
4.84          -0.9
5.14          -0.7
5.64          -0.4
6.14          -0.2
7.14          -0.1
8.14          0.0
10.14         0.0

CC(=O)[O-] and C#C, O···H:

distance (Å)  interaction energy (kcal/mol)
1.44          -6.8
1.64          -11.5
1.84          -12.5
2.04          -12.0
2.24          -10.8
2.54          -8.8
2.84          -7.1
3.34          -5.0
3.84          -3.6
4.84          -2.0
5.84          -1.2
7.84          -0.6

CN(C)CN and C=O, N···C:

distance (Å)  interaction energy (kcal/mol)
2.25          -4.0
2.45          -6.3
2.65          -6.9
2.85          -6.6
3.05          -5.9
3.35          -4.6
3.65          -3.5
4.15          -2.2
4.65          -1.4
5.65          -0.6
6.65          -0.3
8.65          -0.1

NC/C=C/C[SiH3] and NC=O, N···H:

distance (Å)  interaction energy (kcal/mol)
1.66          -4.2
1.86          -7.5
2.06          -8.2
2.26          -7.8
2.46          -6.9
2.76          -5.5
3.06          -4.2
3.56          -2.7
4.06          -1.7
5.06          -0.8
6.06          -0.4
8.06          -0.2